# Calculated effects of one substituent (isolated molecules, 298.15 K, ±2 kJ/mol)

## Bond dissociation enthalpy

substituent: molecule | product | bond dissociation enthalpy (kJ/mol)
isopropyl: CC(C)c1c[nH]c(C(F)(F)F)n1 | CC(C)c1[c][nH]c(C(F)(F)F)n1 + [H] | 505.9
vinyl: C=Cc1c[nH]c(C(F)(F)F)n1 | C=Cc1[c][nH]c(C(F)(F)F)n1 + [H] | 506.1
aminomethyl: NCc1c[nH]c(C(F)(F)F)n1 | NCc1[c][nH]c(C(F)(F)F)n1 + [H] | 506.1
ethynyl: C#Cc1c[nH]c(C(F)(F)F)n1 | C#Cc1[c][nH]c(C(F)(F)F)n1 + [H] | 509.6
acetamido: CC(=O)Nc1c[nH]c(C(F)(F)F)n1 | CC(=O)Nc1[c][nH]c(C(F)(F)F)n1 + [H] | 514.0

substituent: molecule | product | bond dissociation enthalpy (kJ/mol)
tert-butyl: CN(C)c1cccc(C(C)(C)C)n1 | CN(C)c1cc[c]c(C(C)(C)C)n1 + [H] | 469.6
amino: CN(C)c1cccc(N)n1 | CN(C)c1cc[c]c(N)n1 + [H] | 478.8
hydroxy: CN(C)c1cccc(O)n1 | CN(C)c1cc[c]c(O)n1 + [H] | 486.2
fluoro: CN(C)c1cccc(F)n1 | CN(C)c1cc[c]c(F)n1 + [H] | 487.2
methylsulfonyl: CN(C)c1cccc(S(C)(=O)=O)n1 | CN(C)c1cc[c]c(S(C)(=O)=O)n1 + [H] | 490.0

## Proton affinity

substituent: molecule | product | proton affinity (kJ/mol)
trifluoromethyl: Fc1ccnc(C(F)(F)F)n1 | Fc1cc[nH+]c(C(F)(F)F)n1 | 835.0
methoxycarbonyl: COC(=O)c1nccc(F)n1 | COC(=O)c1nc(F)cc[nH+]1 | 896.6
tert-butyl: CC(C)(C)c1nccc(F)n1 | CC(C)(C)c1nc(F)cc[nH+]1 | 913.8
dimethylamino: CN(C)c1nccc(F)n1 | CN(C)c1nc(F)cc[nH+]1 | 931.7
acetamido: CC(=O)Nc1nccc(F)n1 | CC(=O)Nc1nc(F)cc[nH+]1 | 932.4